**Vibrations of C#C[C@@H]1SC[C@@]2(OC)[C@@H]1NC[C@H]2C(N)=O, C10H14N2O2S (calculated, gas phase, harmonic)**

Harmonic vibrations (cm^-1): 44, 54, 68, 106, 136, 147, 182, 192, 199, 221, 275, 311, 331, 354, 370, 390, 440, 445, 449, 511, 547, 563, 627, 631, 655, 659, 670, 731, 735, 767, 800, 837, 876, 938, 955, 988, 1018, 1031, 1054, 1102, 1121, 1129, 1142, 1145, 1166, 1185, 1212, 1216, 1234, 1250, 1259, 1280, 1302, 1324, 1330, 1352, 1379, 1428, 1466, 1475, 1492, 1508, 1523, 1535, 1630, 1762, 2174, 3017, 3024, 3028, 3057, 3061, 3069, 3083, 3111, 3120, 3145, 3461, 3553, 3576, 3721
Zero-point energy: 147.9 kcal/mol
Entropy at 298.15 K (vibrations below 60 cm^-1 counted as 60): 506.1 J/(mol K)
Rotational constants (GHz): 0.930, 0.426, 0.378